## Electron affinities of radicals, computed (gas phase, 298.15 K, ±0.02 eV)

| radical | anion | electron affinity (eV) |
| --- | --- | --- |
| O=C(OC[N+](=O)[O-])[C](O)Cl | O=C(OC[N+](=O)[O-])[C-](O)Cl | 2.103 |
| O=C(OC[N+](=O)[O-])[C](O)F | O=C(OC[N+](=O)[O-])[C-](O)F | 1.910 |
| O=C(OC[N+](=O)[O-])[C](O)S | O=C(OC[N+](=O)[O-])[C-](O)S | 2.134 |
| O=C(OC[N+](=O)[O-])C(O)[S] | O=C(OC[N+](=O)[O-])C(O)[S-] | 3.181 |
| O=C(OC[N+](=O)[O-])[C](O)c1ccccc1 | O=C(OC[N+](=O)[O-])[C-](O)c1ccccc1 | 2.131 |
| [O]C(C(=O)OC[N+](=O)[O-])c1ccccc1 | O=C(OC[N+](=O)[O-])C([O-])c1ccccc1 | 2.962 |
| O=C(OCc1ccccc1)[C](O)C1CC1 | O=C(OCc1ccccc1)[C-](O)C1CC1 | 1.258 |
| [O]C(C(=O)OCc1ccccc1)C1CC1 | O=C(OCc1ccccc1)C([O-])C1CC1 | 2.751 |
| O=C(OCc1ccccc1)[C](O)Cl | O=C(OCc1ccccc1)[C-](O)Cl | 1.619 |
| O=C(OCc1ccccc1)[C](O)O | O=C(OCc1ccccc1)[C-](O)O | 1.090 |
| [O]C(O)C(=O)OCc1ccccc1 | O=C(OCc1ccccc1)C([O-])O | 2.992 |